Bond strengths, computed (isolated molecules, 298.15 K, ±0.5 kcal/mol)

CN=CC1CCC1

bond: radicals formed | bond dissociation enthalpy (kcal/mol)
C-N: methyl radical ([CH3]) + [N]=CC1CCC1 | 74.2
C-H: CN=C[C]1CCC1 + hydrogen atom ([H]) | 87.2
C-H: [CH2]N=CC1CCC1 + hydrogen atom ([H]) | 88.8
C-C: [CH]=NC + [CH]1CCC1 | 90.8
C-H: CN=[C]C1CCC1 + hydrogen atom ([H]) | 96.4
C-H: CN=CC1C[CH]C1 + hydrogen atom ([H]) | 100.2
C-H: CN=CC1[CH]CC1 + hydrogen atom ([H]) | 100.6

C=CCNC(=O)CC

C-H: C=C[CH]NC(=O)CC + hydrogen atom ([H]) | 79.1
C-N: allyl radical ([CH2]C=C) + CCC([NH])=O | 80.3
C-C: [CH2]C(=O)NCC=C + methyl radical ([CH3]) | 86.4
C-C: C=CCN[C]=O + ethyl radical ([CH2]C) | 87.1
C-H: C=CCNC(=O)[CH]C + hydrogen atom ([H]) | 93.5
C-C: vinyl radical ([CH]=C) + [CH2]NC(=O)CC | 93.7
C-N: C=CC[NH] + CC[C]=O | 96.2
C-H: [CH2]CC(=O)NCC=C + hydrogen atom ([H]) | 101.3
N-H: C=CC[N]C(=O)CC + hydrogen atom ([H]) | 107.9
C-H: C=[C]CNC(=O)CC + hydrogen atom ([H]) | 109.3
C-H: [CH]=CCNC(=O)CC + hydrogen atom ([H]) | 111.0

CC(Cl)CO

C-C: C[CH]Cl + [CH2]O | 86.4
C-Cl: C[CH]CO + chlorine atom ([Cl]) | 86.9
C-C: methyl radical ([CH3]) + OC[CH]Cl | 90.7
C-H: CC(Cl)[CH]O + hydrogen atom ([H]) | 94.6
C-O: [CH2]C(C)Cl + hydroxyl radical ([OH]) | 95.3
C-H: C[C](Cl)CO + hydrogen atom ([H]) | 97.8
C-H: [CH2]C(Cl)CO + hydrogen atom ([H]) | 101.6
O-H: CC(Cl)C[O] + hydrogen atom ([H]) | 106.4

NCCC(=O)CS

C-S: [CH2]C(=O)CCN + sulfanyl radical ([SH]) | 68.4
C-C: NCC[C]=O + [CH2]S | 77.5
C-C: [CH2]N + [CH2]C(=O)CS | 78.1
C-H: NCCC(=O)[CH]S + hydrogen atom ([H]) | 83.2
C-C: [CH2]CN + O=[C]CS | 86.0
C-N: amino radical ([NH2]) + [CH2]CC(=O)CS | 86.8
S-H: NCCC(=O)C[S] + hydrogen atom ([H]) | 87.7
C-H: N[CH]CC(=O)CS + hydrogen atom ([H]) | 92.0
C-H: NC[CH]C(=O)CS + hydrogen atom ([H]) | 93.4
N-H: [NH]CCC(=O)CS + hydrogen atom ([H]) | 100.9

NCC1CCC(CO)C1

C-C: [CH2]N + OCC1C[CH]CC1 | 78.9
C-C: NCC1C[CH]CC1 + [CH2]O | 83.2
C-N: amino radical ([NH2]) + [CH2]C1CCC(CO)C1 | 85.6
C-H: N[CH]C1CCC(CO)C1 + hydrogen atom ([H]) | 92.1
C-H: NC[C]1CCC(CO)C1 + hydrogen atom ([H]) | 93.2
C-O: [CH2]C1CCC(CN)C1 + hydroxyl radical ([OH]) | 94.0
C-H: NCC1CCC([CH]O)C1 + hydrogen atom ([H]) | 95.2
C-H: NCC1CC[C](CO)C1 + hydrogen atom ([H]) | 95.6
C-H: NCC1C[CH]C(CO)C1 + hydrogen atom ([H]) | 96.0
C-H: NCC1[CH]C(CO)CC1 + hydrogen atom ([H]) | 96.6
C-H: NCC1[CH]CC(CO)C1 + hydrogen atom ([H]) | 96.7
N-H: [NH]CC1CCC(CO)C1 + hydrogen atom ([H]) | 99.4
O-H: NCC1CCC(C[O])C1 + hydrogen atom ([H]) | 104.6

CS(=O)(=O)CN=CCF

C-S: C[S](=O)=O + [CH2]N=CCF | 59.0
C-S: methyl radical ([CH3]) + O=[S](=O)CN=CCF | 73.1
C-N: [CH2]S(C)(=O)=O + [N]=CCF | 78.3
C-H: CS(=O)(=O)CN=C[CH]F + hydrogen atom ([H]) | 87.5
C-C: [CH]=NCS(C)(=O)=O + [CH2]F | 92.2
C-H: CS(=O)(=O)[CH]N=CCF + hydrogen atom ([H]) | 93.1
C-F: [CH2]C=NCS(C)(=O)=O + fluorine atom ([F]) | 98.4
C-H: CS(=O)(=O)CN=[C]CF + hydrogen atom ([H]) | 99.5
C-H: [CH2]S(=O)(=O)CN=CCF + hydrogen atom ([H]) | 104.7

Cc1c[nH]cc1CN

C-N: [CH2]c1c[nH]cc1C + amino radical ([NH2]) | 73.4
C-H: Cc1c[nH]cc1[CH]N + hydrogen atom ([H]) | 85.0
C-H: [CH2]c1c[nH]cc1CN + hydrogen atom ([H]) | 89.8
N-H: CC1=C[N]C=C1CN + hydrogen atom ([H]) | 93.5
N-H: Cc1c[nH]cc1C[NH] + hydrogen atom ([H]) | 100.0
C-C: Cc1[c]c[nH]c1 + [CH2]N | 101.6
C-C: methyl radical ([CH3]) + NCc1[c]c[nH]c1 | 109.4
C-H: Cc1c[nH][c]c1CN + hydrogen atom ([H]) | 119.3
C-H: Cc1[c][nH]cc1CN + hydrogen atom ([H]) | 119.4

FC(F)(F)c1cnsc1

C-H: FC(F)(F)c1[c]nsc1 + hydrogen atom ([H]) | 112.1
C-C: F[C](F)F + [c]1cnsc1 | 112.5
C-H: FC(F)(F)c1[c]snc1 + hydrogen atom ([H]) | 118.5
C-F: fluorine atom ([F]) + F[C](F)c1cnsc1 | 120.5